**Isomers of C6H13N5, calculated (gas phase, 298.15 K, ±2 kJ/mol)**

isomer                enthalpy above the lowest of these (kJ/mol)
CC(C)NCn1cc(N)nn1     51.2
CC[C@@H](N)n1cnnc1NC  0.0